Reaction enthalpies from bond strengths (calculated, gas phase, 298.15 K, bond dissociation enthalpies in kJ/mol, ±2 kJ/mol)

C=CC1CC(Cl)C(=O)O1 + methane, C -> propene, C=CC + O=C1OCCC1Cl; broken C-C in C=CC1CC(Cl)C(=O)O1 420.8, C-H in methane, C 438.0; formed C-C in propene, C=CC 423.0, C-H in O=C1OCCC1Cl 411.7; ΔH 858.8 - 834.7 = 24.1 kJ/mol